Geometry (calculated, isolated molecules, Å, at the energy minimum)

27
C13H11F3
H -2.718 -1.870 -4.684
F 3.409 0.925 4.250
C -1.833 -0.343 -3.535
H 0.647 -0.199 -2.532
H 2.179 -0.195 -0.235
H -1.616 0.285 1.687
H -1.615 0.719 -3.466
C -1.369 -1.177 -2.391
C 0.120 -0.955 -1.948
H -2.686 -0.516 -0.526
C 0.096 0.804 2.859
H -0.481 1.075 3.731
F 1.498 1.073 5.236
H -2.804 -0.168 -5.399
C 1.487 0.888 2.892
C 1.596 0.089 0.631
C -2.486 -0.816 -4.596
C -0.451 -0.481 -0.628
C 2.239 0.533 1.780
C 0.205 -0.005 0.582
F 2.264 2.741 4.117
H 3.316 0.594 1.814
C 2.166 1.402 4.125
C -0.538 0.360 1.711
H 0.720 -1.865 -1.908
H -1.615 -2.227 -2.563
C -1.729 -0.672 -1.005
SMILES: C=C[C@@H]1C=C(c2ccc(C(F)(F)F)cc2)C1

22
C8H12O2
H -1.234 -2.856 0.187
C 1.456 1.503 -0.076
H 0.436 -0.148 -2.229
H 0.498 -1.205 0.607
O -2.133 -1.001 0.708
H 1.468 -1.425 -1.595
C -1.864 -2.069 -0.209
C 0.384 0.924 0.468
C 0.157 -0.455 -0.116
H -1.198 -0.159 2.326
H 3.033 0.200 -0.719
H 2.379 1.175 -2.021
O -0.626 0.551 2.637
C -1.282 -0.746 -0.424
C 1.045 -0.447 -1.373
H -2.719 -2.387 -0.791
C -0.489 1.463 1.558
H 1.850 2.464 0.226
H -0.052 2.373 1.965
H -1.745 -0.103 -1.167
C 2.111 0.633 -1.115
H -1.475 1.717 1.155
SMILES: OCC1=CCC[C@@H]1[C@H]1CO1

32
C10H15NO5S
C -1.944 -1.816 -2.521
H 1.988 4.896 0.919
H -1.583 0.274 -0.819
C 2.078 2.765 0.580
O -1.736 -1.763 1.975
H 0.028 -3.234 -1.357
H -2.240 -2.695 -0.591
C 1.527 3.990 1.307
C -0.132 0.137 1.462
H -0.025 -2.592 0.258
N 2.059 0.481 1.614
H 1.883 2.844 -0.491
H 1.196 -1.378 2.319
H 2.733 -1.109 -1.104
H 3.153 2.677 0.719
C 1.474 1.503 1.068
H -1.732 -2.766 -3.012
H 0.450 4.068 1.171
H 1.733 3.930 2.374
C -1.629 -1.904 -1.030
S -1.769 -0.458 1.382
H -2.995 -1.581 -2.683
O 0.700 -0.206 -1.572
O -2.640 0.558 1.881
O 2.105 -1.821 -0.923
H -1.344 -1.041 -2.996
H -3.142 -0.474 -0.449
O 0.131 1.374 0.951
C 0.877 -1.322 -1.150
C -2.060 -0.595 -0.366
C -0.181 -2.327 -0.788
C 1.034 -0.415 1.871
SMILES: CCc1ncc(S(=O)(=O)C[C@@H](C)CC(=O)O)o1

39
C10H20FN3O4S
H -1.567 -1.825 2.020
H 0.892 -0.271 -4.138
H -2.112 0.739 -2.082
C 1.775 0.931 1.565
C -1.120 -0.625 0.290
C -0.084 -0.498 -3.714
H 2.011 1.199 -1.725
H 3.566 1.423 2.657
O -3.703 -0.359 0.667
O -2.301 1.686 0.473
H 2.852 -0.109 3.135
S -2.625 0.359 0.074
H 3.726 0.005 1.607
C 0.563 -1.226 1.826
H 2.701 -0.183 -1.179
C -3.592 -0.663 -2.180
H 0.790 -2.237 1.483
O -0.227 0.116 -2.436
H 0.581 1.104 3.371
C 0.840 1.701 2.495
N -2.884 0.357 -1.541
H 2.051 1.592 0.740
N 1.175 -0.248 0.919
C -0.941 -0.978 1.754
H -0.082 1.998 1.994
C 0.714 -0.342 -1.497
H 0.014 1.162 -0.153
C 3.057 0.536 2.281
C 0.193 0.084 -0.120
H -0.206 -1.579 -3.624
H -1.221 -0.121 2.367
H 0.957 -1.123 2.833
H 0.787 -1.432 -1.532
H -0.876 -0.104 -4.342
H 1.333 2.605 2.852
N 2.016 0.190 -1.823
O -3.498 -0.852 -3.364
F -1.314 -1.783 -0.444
H -4.242 -1.226 -1.506
SMILES: CO[C@@H](N)[C@@H]1N(C(C)C)CC[C@@]1(F)S(=O)(=O)NC=O

39
C10H20FN3O4S
H 0.073 2.108 -0.602
O -2.697 3.249 -2.653
C -0.218 0.004 -0.115
H 2.205 1.525 -0.832
C 0.428 1.381 0.134
H 0.340 -2.249 3.847
O 0.963 1.457 -2.825
H -0.673 3.185 -2.442
H 0.973 -3.098 2.444
H 0.051 -2.936 -0.183
H -2.213 -1.560 1.170
H -1.278 0.104 0.136
S -0.087 0.505 -2.981
H 1.745 -2.622 0.222
H -0.171 3.261 2.733
H 1.712 -1.574 2.956
N -1.504 1.334 -2.900
C 0.769 -2.109 2.856
H -2.341 0.833 -3.168
H 0.936 -2.254 -2.344
C -0.196 -1.334 1.973
F -1.331 -1.293 -1.734
C 0.827 -2.164 -0.142
H 1.939 -0.993 -1.586
O -0.153 -0.353 -4.110
H 1.357 3.203 1.814
H -0.132 3.785 1.035
H -1.999 -2.164 2.809
N 1.863 1.400 0.110
C 0.277 3.075 1.761
H -0.386 -0.368 2.438
C -1.631 2.696 -2.641
H 2.212 0.530 0.494
N 0.454 -1.021 0.693
C -0.155 -0.575 -1.535
O -0.064 1.748 1.406
H -1.377 -3.089 1.450
C 1.003 -1.549 -1.521
C -1.522 -2.079 1.833
SMILES: CO[C@@H](N)[C@@H]1N(C(C)C)CC[C@]1(F)S(=O)(=O)NC=O

27
C8H14N2O3
O 0.404 1.516 2.384
H 0.997 -2.250 1.026
H 2.179 0.584 -4.874
C 0.727 -0.825 -0.978
H 0.991 -0.618 -5.357
N 0.631 -0.206 -2.267
N -0.469 -0.759 1.162
C 1.430 -0.604 -3.283
H -0.056 0.523 -2.364
H 0.457 0.872 -4.552
C 1.238 0.116 -4.594
C -0.350 -0.239 -0.087
H 1.709 -0.651 -0.531
C -1.360 -0.053 2.047
H 1.331 -0.994 2.236
H -1.175 2.986 3.733
H -1.585 -0.684 2.909
H -2.296 0.161 1.533
H 0.083 -2.223 2.524
C -0.764 1.258 2.550
C -1.720 2.185 3.245
H 0.609 -1.907 -1.066
O 2.253 -1.495 -3.141
H -2.396 2.606 2.499
H -2.330 1.645 3.969
C 0.551 -1.596 1.768
O -1.089 0.650 -0.489
SMILES: CC(=O)CN(C)C(=O)CNC(C)=O